## Isomers of C6H10FNO3, computed (gas phase, 298.15 K, ±2 kJ/mol)

isomer: ΔH relative to the lowest isomer listed (kJ/mol)
CO/C(CF)=N/COC(C)=O: 135.5
CC(=O)OCN(C)C(=O)CF: 60.5
CC(=O)O[C@H](CCF)C(N)=O: 0.0